Isomers (calculated, isolated molecules, 298.15 K, from a machine-learned potential, ±0.2 kcal/mol):

C8H13NO

isomer: ΔH relative to the lowest isomer listed (kcal/mol)
- N[C@@H]1C=CCC[C@@H]1[C@@H]1CO1: 1.3
- N[C@@H]1C=CCC[C@H]1[C@H]1CO1: 0.4
- N[C@@H]1C=CCC[C@H]1[C@@H]1CO1: 0.0
- N[C@@H]1C=CCC[C@@H]1[C@H]1CO1: 1.1

C8H15NO2

- C1COC[C@@H]2CNC[C@H]2OC1: 0.7
- C1COC[C@@H]2CNC[C@@H]2OC1: 0.0